**Bond strengths, computed (isolated molecules, 298.15 K, machine-learned potential, ±0.02 eV)**

**C=CC(C=O)C(=C)C**

bond  radicals formed                            bond dissociation enthalpy (eV)
C-H   [CH]=C(C)C(C=C)C=O + [H] (hydrogen atom)   4.857
C-H   [CH]=CC(C=O)C(=C)C + [H] (hydrogen atom)   4.818
C-H   C=[C]C(C=O)C(=C)C + [H] (hydrogen atom)    4.677
C-C   C=[C]C(C=C)C=O + [CH3] (methyl radical)    4.328
C-H   C=CC([C]=O)C(=C)C + [H] (hydrogen atom)    3.858
C-H   [CH2]C(=C)C(C=C)C=O + [H] (hydrogen atom)  3.842
C-C   [CH]=C (vinyl radical) + C=C(C)[CH]C=O     3.491
C-C   C=C[CH]C=O + C=[C]C                        3.337
C-H   C=C[C](C=O)C(=C)C + [H] (hydrogen atom)    3.329
C-C   C=C[CH]C(=C)C + [CH]=O (formyl radical)    2.529

**C=CC(C=O)C(=O)O**

bond  radicals formed                           bond dissociation enthalpy (eV)
C-H   [CH]=CC(C=O)C(=O)O + [H] (hydrogen atom)  4.870
O-H   C=CC(C=O)C([O])=O + [H] (hydrogen atom)   4.824
C-H   C=[C]C(C=O)C(=O)O + [H] (hydrogen atom)   4.752
C-O   C=CC([C]=O)C=O + [OH] (hydroxyl radical)  4.747
C-H   C=CC([C]=O)C(=O)O + [H] (hydrogen atom)   3.918
C-C   [CH]=C (vinyl radical) + O=C[CH]C(=O)O    3.888
C-H   C=C[C](C=O)C(=O)O + [H] (hydrogen atom)   3.357
C-C   C=C[CH]C=O + O=[C]O                       2.998
C-C   C=C[CH]C(=O)O + [CH]=O (formyl radical)   2.663

**C=CC(C=O)C(C)C**

bond  radicals formed                           bond dissociation enthalpy (eV)
C-H   [CH]=CC(C=O)C(C)C + [H] (hydrogen atom)   4.823
C-H   C=[C]C(C=O)C(C)C + [H] (hydrogen atom)    4.700
C-H   [CH2]C(C)C(C=C)C=O + [H] (hydrogen atom)  4.412
C-H   C=CC(C=O)[C](C)C + [H] (hydrogen atom)    4.206
C-C   [CH]=C (vinyl radical) + CC(C)[CH]C=O     3.898
C-H   C=CC([C]=O)C(C)C + [H] (hydrogen atom)    3.853
C-C   C=CC([CH]C)C=O + [CH3] (methyl radical)   3.830
C-H   C=C[C](C=O)C(C)C + [H] (hydrogen atom)    3.457
C-C   C=C[CH]C(C)C + [CH]=O (formyl radical)    2.951
C-C   C=C[CH]C=O + C[CH]C (isopropyl radical)   2.912